Conformers (computed, isolated molecules, atoms numbered as in the SMILES, hydrogens last, from a machine-learned potential, ±0.1 kcal/mol):

N#Cc1ccc(/C=C/Oc2ccccc2)cc1

conformer: shape | energy above the lowest (kcal/mol)
1: C5-C6-C7-C8 -166°; C7-C8-O9-C10 -156°; C8-O9-C10-C11 -151° | 0.00
2: C5-C6-C7-C8 12°; C7-C8-O9-C10 2°; C8-O9-C10-C11 -97° | 0.45

N#Cc1ccc(/C=C\Oc2ccccc2)cc1

1: C5-C6-C7-C8 -178°; C7-C8-O9-C10 162°; C8-O9-C10-C11 -35° | 0.00
2: C5-C6-C7-C8 179°; C7-C8-O9-C10 -159°; C8-O9-C10-C11 -147° | 0.00

C=C[C@@H](N/C=C/S(C)(=O)=O)c1ccc(OC)cc1

1: C1-C2-C3-N4 116°; C2-C3-N4-C5 -168°; C3-N4-C5-C6 -11°; C5-C6-S7-C8 110°; C2-C3-C11-C12 89° | 0.00
2: C1-C2-C3-N4 -5°; C2-C3-N4-C5 -78°; C3-N4-C5-C6 10°; C5-C6-S7-C8 111°; C2-C3-C11-C12 -52° | 0.01
3: C1-C2-C3-N4 128°; C2-C3-N4-C5 -75°; C3-N4-C5-C6 10°; C5-C6-S7-C8 -108°; C2-C3-C11-C12 113° | 0.85
4: C1-C2-C3-N4 118°; C2-C3-N4-C5 -58°; C3-N4-C5-C6 -158°; C5-C6-S7-C8 110°; C2-C3-C11-C12 -73° | 1.95
5: C1-C2-C3-N4 7°; C2-C3-N4-C5 -150°; C3-N4-C5-C6 -154°; C5-C6-S7-C8 109°; C2-C3-C11-C12 147° | 2.02